Conformers (calculated, gas phase, atoms numbered as in the SMILES, hydrogens last, ±0.4 kJ/mol)

**CO[C@H]1Nc2cc(C(=O)Nc3cnon3)[nH]c2O1**

conformer,shape,energy above the lowest (kJ/mol)
1,C1-O2-C3-N4 173°; C6-C7-C8-O9 -179°; C7-C8-N10-C11 179°; C8-N10-C11-C12 3°,0.0
2,C1-O2-C3-N4 177°; C6-C7-C8-O9 180°; C7-C8-N10-C11 -179°; C8-N10-C11-C12 -2°,3.1
3,C1-O2-C3-N4 -63°; C6-C7-C8-O9 180°; C7-C8-N10-C11 -179°; C8-N10-C11-C12 -2°,4.5

**COC/C=C/[C@H]1C[C@H]1C(F)(F)F**

conformer,shape,energy above the lowest (kJ/mol)
1,C1-O2-C3-C4 -69°; O2-C3-C4-C5 126°; C4-C5-C6-C7 35°; C7-C8-C9-F10 145°,0.0
2,C1-O2-C3-C4 70°; O2-C3-C4-C5 -125°; C4-C5-C6-C7 27°; C7-C8-C9-F10 22°,1.6
3,C1-O2-C3-C4 -180°; O2-C3-C4-C5 -2°; C4-C5-C6-C7 28°; C7-C8-C9-F10 24°,1.7
4,C1-O2-C3-C4 -176°; O2-C3-C4-C5 -127°; C4-C5-C6-C7 28°; C7-C8-C9-F10 -97°,2.0
5,C1-O2-C3-C4 179°; O2-C3-C4-C5 127°; C4-C5-C6-C7 35°; C7-C8-C9-F10 -96°,3.3

**COC/C=C\[C@H]1C[C@H]1C(F)(F)F**

conformer,shape,energy above the lowest (kJ/mol)
1,C1-O2-C3-C4 -71°; O2-C3-C4-C5 114°; C4-C5-C6-C7 159°; C7-C8-C9-F10 26°,0.0
2,C1-O2-C3-C4 69°; O2-C3-C4-C5 31°; C4-C5-C6-C7 159°; C7-C8-C9-F10 24°,0.1
3,C1-O2-C3-C4 -178°; O2-C3-C4-C5 -141°; C4-C5-C6-C7 158°; C7-C8-C9-F10 144°,2.1
4,C1-O2-C3-C4 71°; O2-C3-C4-C5 -133°; C4-C5-C6-C7 63°; C7-C8-C9-F10 148°,4.8

**CC(C)(C)NC(=O)NN**

conformer,shape,energy above the lowest (kJ/mol)
1,C1-C2-N5-C6 179°; C2-N5-C6-O7 4°; N5-C6-N8-N9 -17°; C6-N8-N9-H21 -99°,0.0
2,C1-C2-N5-C6 -58°; C2-N5-C6-O7 -8°; N5-C6-N8-N9 169°; C6-N8-N9-H21 92°,2.4
3,C1-C2-N5-C6 -58°; C2-N5-C6-O7 -10°; N5-C6-N8-N9 21°; C6-N8-N9-H21 36°,10.7
4,C1-C2-N5-C6 74°; C2-N5-C6-O7 147°; N5-C6-N8-N9 -169°; C6-N8-N9-H21 -92°,14.3